Geometry and vibrations (calculated, gas phase, Å, at the energy minimum)

N[C@H]1CCC[C@H](Br)C1, C6H12BrN:

20
N[C@H]1CCC[C@H](Br)C1
N 0.37 -1.03 -2.24
C 0.11 -0.77 -0.82
C 1.33 -0.11 -0.19
C 1.06 0.25 1.26
C -0.15 1.16 1.39
C -1.38 0.58 0.71
Br -2.07 -0.94 1.77
C -1.10 0.14 -0.71
H -0.41 -1.53 -2.65
H 1.18 -1.62 -2.34
H -0.10 -1.69 -0.27
H 1.56 0.79 -0.77
H 2.19 -0.78 -0.27
H 1.93 0.74 1.70
H 0.89 -0.66 1.84
H 0.06 2.11 0.88
H -0.37 1.39 2.43
H -2.21 1.28 0.74
H -0.90 1.04 -1.30
H -1.98 -0.34 -1.14

Vibrational wavenumbers, cm⁻¹: 111, 127, 232, 248, 283, 331, 343, 430, 470, 488, 549, 676, 799, 860, 871, 876, 914, 935, 992, 1045, 1058, 1091, 1100, 1137, 1147, 1193, 1219, 1281, 1287, 1292, 1323, 1350, 1365, 1385, 1394, 1421, 1434, 1476, 1483, 1496, 1505, 1656, 2985, 3014, 3021, 3025, 3043, 3070, 3083, 3092, 3097, 3118, 3490, 3575
Zero-point energy: 111.9 kcal/mol
Entropy at 298.15 K (vibrations below 60 cm^-1 counted as 60): 376.2 J/(mol K)
Rotational constants (GHz): 2.236, 0.914, 0.772

N[C@H]1CCC[C@H](C=O)C1, C7H13NO:

22
N[C@H]1CCC[C@H](C=O)C1
N -0.09 -2.20 -0.08
C 0.85 -1.13 -0.43
C 0.33 -0.38 -1.65
C -0.97 0.37 -1.37
C -0.79 1.33 -0.19
C -0.30 0.56 1.04
C -0.18 1.51 2.20
O 0.83 1.70 2.84
C 0.99 -0.18 0.76
H -0.18 -2.85 -0.85
H 0.27 -2.72 0.71
H 1.85 -1.52 -0.67
H 0.19 -1.09 -2.48
H 1.10 0.33 -1.98
H -1.28 0.92 -2.26
H -1.76 -0.34 -1.13
H -0.05 2.09 -0.45
H -1.73 1.84 0.02
H -1.09 -0.15 1.31
H -1.10 2.08 2.44
H 1.78 0.55 0.55
H 1.31 -0.73 1.65

Vibrational wavenumbers, cm⁻¹: 72, 144, 166, 198, 264, 284, 334, 363, 402, 447, 487, 637, 701, 772, 834, 849, 864, 902, 917, 960, 971, 1024, 1043, 1073, 1088, 1107, 1129, 1170, 1211, 1240, 1279, 1299, 1312, 1330, 1366, 1383, 1388, 1401, 1408, 1419, 1432, 1482, 1486, 1492, 1504, 1655, 1774, 2902, 2978, 3011, 3022, 3026, 3042, 3046, 3067, 3070, 3085, 3096, 3495, 3580
Zero-point energy: 123.6 kcal/mol
Entropy at 298.15 K (vibrations below 60 cm^-1 counted as 60): 383.4 J/(mol K)
Rotational constants (GHz): 2.706, 1.194, 0.970

N[C@H]1CCC[C@@H](C=O)C1, C7H13NO:

22
N[C@H]1CCC[C@@H](C=O)C1
N -2.03 -1.51 -0.92
C -1.15 -0.38 -0.64
C -1.46 0.17 0.74
C -0.51 1.30 1.12
C 0.94 0.84 1.05
C 1.25 0.28 -0.34
C 2.70 -0.14 -0.41
O 3.09 -1.23 -0.75
C 0.30 -0.85 -0.71
H -1.84 -1.90 -1.83
H -3.00 -1.22 -0.92
H -1.28 0.44 -1.36
H -1.38 -0.65 1.46
H -2.50 0.52 0.78
H -0.74 1.66 2.13
H -0.65 2.14 0.44
H 1.11 0.05 1.79
H 1.62 1.66 1.28
H 1.14 1.10 -1.06
H 3.42 0.65 -0.12
H 0.43 -1.68 -0.02
H 0.53 -1.23 -1.71

Vibrational wavenumbers, cm⁻¹: 74, 137, 163, 194, 255, 290, 336, 377, 402, 435, 462, 537, 682, 786, 848, 851, 862, 897, 935, 965, 974, 1028, 1052, 1077, 1094, 1122, 1147, 1179, 1221, 1257, 1279, 1291, 1303, 1315, 1347, 1370, 1382, 1394, 1416, 1425, 1430, 1487, 1490, 1496, 1508, 1656, 1779, 2904, 2934, 2984, 3022, 3026, 3028, 3041, 3073, 3075, 3085, 3088, 3495, 3581
Zero-point energy: 123.4 kcal/mol
Entropy at 298.15 K (vibrations below 60 cm^-1 counted as 60): 385.6 J/(mol K)
Rotational constants (GHz): 2.484, 1.203, 0.864

N[C@H]1CCC[C@@H](CO)C1, C7H15NO:

24
N[C@H]1CCC[C@@H](CO)C1
N -1.56 1.07 -0.70
C -1.43 0.14 0.43
C -1.28 -1.29 -0.09
C 0.06 -1.52 -0.79
C 1.23 -1.17 0.13
C 1.15 0.25 0.70
C 1.66 1.32 -0.27
O 1.10 1.31 -1.56
C -0.24 0.53 1.30
H -1.81 1.99 -0.36
H -2.31 0.77 -1.31
H -2.33 0.17 1.06
H -2.11 -1.53 -0.76
H -1.36 -1.97 0.76
H 0.12 -0.92 -1.70
H 0.13 -2.57 -1.09
H 1.23 -1.88 0.97
H 2.17 -1.30 -0.40
H 1.85 0.31 1.54
H 2.73 1.17 -0.41
H 1.53 2.30 0.20
H 0.13 1.30 -1.45
H -0.32 1.58 1.58
H -0.33 -0.05 2.23

Vibrational wavenumbers, cm⁻¹: 124, 138, 219, 253, 288, 330, 354, 372, 382, 455, 486, 619, 727, 739, 804, 816, 856, 880, 897, 948, 954, 986, 1013, 1046, 1060, 1080, 1092, 1127, 1143, 1168, 1178, 1247, 1265, 1291, 1302, 1351, 1361, 1370, 1384, 1392, 1398, 1412, 1414, 1429, 1478, 1483, 1494, 1508, 1514, 1519, 1651, 2961, 2985, 3002, 3013, 3020, 3024, 3050, 3057, 3061, 3066, 3072, 3117, 3487, 3520, 3571
Zero-point energy: 139.8 kcal/mol
Entropy at 298.15 K (vibrations below 60 cm^-1 counted as 60): 373.7 J/(mol K)
Rotational constants (GHz): 2.016, 1.583, 1.345